# Computed bond lengths and angles (gas phase, atoms numbered as in the SMILES, hydrogens last)

## CN(/C=C/F)CC#N

{"bond": "C1-N2", "length_angstrom": 1.450}
{"bond": "N2-C3", "length_angstrom": 1.400}
{"bond": "C3=C4", "length_angstrom": 1.331}
{"bond": "C4-F5", "length_angstrom": 1.347}
{"bond": "N2-C6", "length_angstrom": 1.448}
{"bond": "C6-C7", "length_angstrom": 1.480}
{"bond": "C7#N8", "length_angstrom": 1.156}

{"angle": "C1-N2-C3", "value_degrees": 115.8}
{"angle": "C1-N2-C6", "value_degrees": 113.5}
{"angle": "C3-N2-C6", "value_degrees": 113.6}
{"angle": "N2-C3-C4", "value_degrees": 125.5}
{"angle": "C3-C4-F5", "value_degrees": 119.3}
{"angle": "N2-C6-C7", "value_degrees": 113.2}
{"angle": "C6-C7-N8", "value_degrees": 176.9}

## CN(/C=C\F)CC#N

{"bond": "C1-N2", "length_angstrom": 1.457}
{"bond": "N2-C3", "length_angstrom": 1.395}
{"bond": "C3=C4", "length_angstrom": 1.332}
{"bond": "C4-F5", "length_angstrom": 1.350}
{"bond": "N2-C6", "length_angstrom": 1.448}
{"bond": "C6-C7", "length_angstrom": 1.479}
{"bond": "C7#N8", "length_angstrom": 1.156}

{"angle": "C1-N2-C3", "value_degrees": 113.9}
{"angle": "C1-N2-C6", "value_degrees": 112.7}
{"angle": "C3-N2-C6", "value_degrees": 117.7}
{"angle": "N2-C3-C4", "value_degrees": 130.6}
{"angle": "C3-C4-F5", "value_degrees": 123.8}
{"angle": "N2-C6-C7", "value_degrees": 112.7}
{"angle": "C6-C7-N8", "value_degrees": 177.0}

## CC[P@](C/C=C/C1(C)CCCC1)/C(=C/c1nnns1)NO

{"bond": "C1-C2", "length_angstrom": 1.527}
{"bond": "C2-P3", "length_angstrom": 1.848}
{"bond": "P3-C4", "length_angstrom": 1.859}
{"bond": "C4-C5", "length_angstrom": 1.497}
{"bond": "C5=C6", "length_angstrom": 1.334}
{"bond": "C6-C7", "length_angstrom": 1.498}
{"bond": "C7-C8", "length_angstrom": 1.532}
{"bond": "C7-C9", "length_angstrom": 1.542}
{"bond": "C9-C10", "length_angstrom": 1.537}
{"bond": "C10-C11", "length_angstrom": 1.549}
{"bond": "C11-C12", "length_angstrom": 1.536}
{"bond": "P3-C13", "length_angstrom": 1.844}
{"bond": "C13=C14", "length_angstrom": 1.366}
{"bond": "C14-C15", "length_angstrom": 1.436}
{"bond": "C15:N16", "length_angstrom": 1.327}
{"bond": "N16:N17", "length_angstrom": 1.350}
{"bond": "N17:N18", "length_angstrom": 1.275}
{"bond": "N18:S19", "length_angstrom": 1.684}
{"bond": "C13-N20", "length_angstrom": 1.358}
{"bond": "N20-O21", "length_angstrom": 1.399}
{"bond": "C12-C7", "length_angstrom": 1.531}
{"bond": "S19:C15", "length_angstrom": 1.707}

{"angle": "C1-C2-P3", "value_degrees": 110.7}
{"angle": "C2-P3-C4", "value_degrees": 100.6}
{"angle": "C2-P3-C13", "value_degrees": 100.7}
{"angle": "C4-P3-C13", "value_degrees": 98.8}
{"angle": "P3-C4-C5", "value_degrees": 109.0}
{"angle": "C4-C5-C6", "value_degrees": 123.2}
{"angle": "C5-C6-C7", "value_degrees": 126.9}
{"angle": "C6-C7-C8", "value_degrees": 108.8}
{"angle": "C6-C7-C9", "value_degrees": 110.7}
{"angle": "C6-C7-C12", "value_degrees": 115.3}
{"angle": "C8-C7-C9", "value_degrees": 110.0}
{"angle": "C8-C7-C12", "value_degrees": 110.7}
{"angle": "C9-C7-C12", "value_degrees": 101.1}
{"angle": "C7-C9-C10", "value_degrees": 104.8}

## CC[P@](C/C=C\C1(C)CCCC1)/C(=C/c1nnns1)NO

{"bond": "C1-C2", "length_angstrom": 1.526}
{"bond": "C2-P3", "length_angstrom": 1.837}
{"bond": "P3-C4", "length_angstrom": 1.859}
{"bond": "C4-C5", "length_angstrom": 1.496}
{"bond": "C5=C6", "length_angstrom": 1.339}
{"bond": "C6-C7", "length_angstrom": 1.507}
{"bond": "C7-C8", "length_angstrom": 1.534}
{"bond": "C7-C9", "length_angstrom": 1.537}
{"bond": "C9-C10", "length_angstrom": 1.540}
{"bond": "C10-C11", "length_angstrom": 1.546}
{"bond": "C11-C12", "length_angstrom": 1.531}
{"bond": "P3-C13", "length_angstrom": 1.845}
{"bond": "C13=C14", "length_angstrom": 1.367}
{"bond": "C14-C15", "length_angstrom": 1.433}
{"bond": "C15:N16", "length_angstrom": 1.328}
{"bond": "N16:N17", "length_angstrom": 1.351}
{"bond": "N17:N18", "length_angstrom": 1.275}
{"bond": "N18:S19", "length_angstrom": 1.687}
{"bond": "C13-N20", "length_angstrom": 1.365}
{"bond": "N20-O21", "length_angstrom": 1.407}
{"bond": "C12-C7", "length_angstrom": 1.541}
{"bond": "S19:C15", "length_angstrom": 1.709}

{"angle": "C1-C2-P3", "value_degrees": 113.2}
{"angle": "C2-P3-C4", "value_degrees": 99.3}
{"angle": "C2-P3-C13", "value_degrees": 101.9}
{"angle": "C4-P3-C13", "value_degrees": 97.8}
{"angle": "P3-C4-C5", "value_degrees": 109.7}
{"angle": "C4-C5-C6", "value_degrees": 129.6}
{"angle": "C5-C6-C7", "value_degrees": 132.1}
{"angle": "C6-C7-C8", "value_degrees": 109.0}
{"angle": "C6-C7-C9", "value_degrees": 117.6}
{"angle": "C6-C7-C12", "value_degrees": 109.0}
{"angle": "C8-C7-C9", "value_degrees": 110.2}
{"angle": "C8-C7-C12", "value_degrees": 109.7}
{"angle": "C9-C7-C12", "value_degrees": 101.0}
{"angle": "C7-C9-C10", "value_degrees": 105.4}

## NC[C@]1(CNc2nnoc2O)CCC[C@@]1(Cl)NO

{"bond": "N1-C2", "length_angstrom": 1.477}
{"bond": "C2-C3", "length_angstrom": 1.549}
{"bond": "C3-C4", "length_angstrom": 1.534}
{"bond": "C4-N5", "length_angstrom": 1.464}
{"bond": "N5-C6", "length_angstrom": 1.400}
{"bond": "C6:N7", "length_angstrom": 1.371}
{"bond": "N7:N8", "length_angstrom": 1.252}
{"bond": "N8:O9", "length_angstrom": 1.472}
{"bond": "O9:C10", "length_angstrom": 1.318}
{"bond": "C10-O11", "length_angstrom": 1.309}
{"bond": "C3-C12", "length_angstrom": 1.537}
{"bond": "C12-C13", "length_angstrom": 1.539}
{"bond": "C13-C14", "length_angstrom": 1.542}
{"bond": "C14-C15", "length_angstrom": 1.534}
{"bond": "C15-Cl16", "length_angstrom": 1.823}
{"bond": "C15-N17", "length_angstrom": 1.440}
{"bond": "N17-O18", "length_angstrom": 1.425}
{"bond": "C15-C3", "length_angstrom": 1.555}
{"bond": "C10:C6", "length_angstrom": 1.369}

{"angle": "N1-C2-C3", "value_degrees": 114.0}
{"angle": "C2-C3-C4", "value_degrees": 109.8}
{"angle": "C2-C3-C12", "value_degrees": 111.7}
{"angle": "C2-C3-C15", "value_degrees": 108.6}
{"angle": "C4-C3-C12", "value_degrees": 114.3}
{"angle": "C4-C3-C15", "value_degrees": 112.4}
{"angle": "C12-C3-C15", "value_degrees": 99.5}
{"angle": "C3-C4-N5", "value_degrees": 113.0}
{"angle": "C4-N5-C6", "value_degrees": 115.9}
{"angle": "N5-C6-N7", "value_degrees": 126.0}
{"angle": "N5-C6-C10", "value_degrees": 127.8}
{"angle": "N7-C6-C10", "value_degrees": 106.2}
{"angle": "C6-N7-N8", "value_degrees": 111.7}
{"angle": "N7-N8-O9", "value_degrees": 107.2}